Reaction thermochemistry, calculated (gas phase, 298.15 K, from a machine-learned potential, ±3 kJ/mol):

reaction	ΔH (kJ/mol)
C=CC=CO[Si](C)(C)C + 1,3-butadiene (C=CC=C) ⇌ C[Si](C)(C)OC=CC1CC=CCC1	-147.1